Calculated proton affinities of CN=NCNC(C)=O (isolated molecules, 298.15 K, ±1.9 kJ/mol)

ion formed	atom	proton affinity (kJ/mol)
CN=NCNC(C)=[OH+]	O	903